# Reaction thermochemistry, computed (isolated molecules, 298.15 K, from a machine-learned potential, ±4 kJ/mol)

reaction: reaction enthalpy (kJ/mol) | ΔG (kJ/mol)
CC(=O)COc1cncnc1OC(F)(F)F + NO (hydroxylamine) ⇌ CC(COc1cncnc1OC(F)(F)F)=NO + O (water): -52 | -44
CC(=O)COc1cncnc1OC(F)(F)F + ClCl (chlorine) ⇌ CC(=O)COc1c(Cl)ncnc1OC(F)(F)F + Cl (hydrogen chloride): -117 | -112
CC(=O)COc1ncncc1CCO + [H][H] (hydrogen) ⇌ CC(O)COc1ncncc1CCO: -73 | -32
CC(=O)COc1ncncc1CCO + C (methane) ⇌ CCc1cncnc1OCC(C)=O + CO (methanol): 25 | 16
CC(=O)CP(C)C1CC(F)(NOC(N)=O)C1 + NO (hydroxylamine) ⇌ CC(CP(C)C1CC(F)(NOC(N)=O)C1)=NO + O (water): -46 | -37
CC(=O)CP(C)C1CC(F)(NOC(N)=O)C1 + CO (methanol) ⇌ COC(C)(O)CP(C)C1CC(F)(NOC(N)=O)C1: -28 | 32
CC(=O)CP(C)OCCc1nnoc1C(N)=O + O (water) ⇌ CC(=O)CP(C)OCCc1nnoc1C(=O)O + N (ammonia): 28 | 27
CC(=O)CP(C)OCCc1nnoc1C(N)=O + CO (methanol) ⇌ COC(C)(O)CP(C)OCCc1nnoc1C(N)=O: -39 | 20